**Acidities of CC1CCC(C=NO)S1, calculated (isolated molecules, 298.15 K, ±2 kJ/mol)**

ion formed: atom; deprotonation enthalpy (kJ/mol)
- CC1CCC(C=N[O-])S1: O; 1500